**Geometry and vibrations of COC(=O)[C@@H]1[C@@H](C)[C@H](SCc2c(P(C)C)coc2C)C[C@H]1C(=O)O, C17H25O5PS, calculated (gas phase, Å, at the energy minimum)**

49
COC(=O)[C@@H]1[C@@H](C)[C@H](SCc2c(P(C)C)coc2C)C[C@H]1C(=O)O
C 0.1030 -3.6275 -1.3673
O 0.5497 -3.0243 -0.1487
C 1.2964 -1.9206 -0.3098
O 1.6062 -1.4857 -1.3923
C 1.6217 -1.3049 1.0236
C 0.3209 -0.7063 1.6394
C -0.2703 -1.5507 2.7509
C 0.7419 0.6998 2.0933
S -0.5962 1.8765 2.3995
C -1.1876 2.3361 0.7400
C -1.7836 1.2416 -0.0884
C -1.3263 0.8350 -1.4010
P 0.0256 1.5938 -2.3389
C 0.1314 0.4388 -3.7558
C -0.8990 2.9757 -3.1299
C -2.1089 -0.2229 -1.7384
O -3.0119 -0.4984 -0.7592
C -2.8094 0.4103 0.2386
C -3.6820 0.2791 1.4286
C 1.8005 1.1276 1.0862
C 2.6340 -0.1567 0.8990
C 3.6737 -0.2284 1.9842
O 3.5860 -0.8499 3.0138
O 4.7411 0.5450 1.6997
H -0.4671 -4.4995 -1.0687
H -0.5234 -2.9318 -1.9211
H 0.9520 -3.9140 -1.9823
H 2.0044 -2.0854 1.6805
H -0.4154 -0.5950 0.8426
H -0.5744 -2.5274 2.3765
H -1.1429 -1.0555 3.1783
H 0.4651 -1.6987 3.5433
H 1.2038 0.6138 3.0825
H -1.9204 3.1152 0.9571
H -0.3735 2.8117 0.1929
H 0.5340 -0.5115 -3.4087
H 0.8240 0.8566 -4.4858
H -0.8348 0.2876 -4.2393
H -1.7811 2.6174 -3.6610
H -0.2395 3.4927 -3.8269
H -1.2102 3.6893 -2.3674
H -2.1514 -0.8573 -2.6048
H -3.4178 1.0324 2.1651
H -3.5593 -0.7022 1.8879
H -4.7306 0.3956 1.1559
H 2.3910 1.9805 1.4160
H 1.3457 1.3756 0.1266
H 3.1335 -0.1549 -0.0674
H 5.3314 0.4818 2.4611

Frequencies (harmonic, cm-1): 23, 25, 37, 43, 48, 56, 71, 73, 86, 88, 97, 100, 122, 146, 152, 158, 187, 202, 208, 212, 227, 239, 248, 259, 268, 276, 282, 302, 331, 331, 355, 369, 387, 424, 429, 461, 465, 510, 607, 620, 623, 642, 668, 685, 698, 720, 726, 732, 751, 766, 776, 786, 820, 833, 849, 874, 891, 900, 913, 925, 949, 952, 972, 977, 997, 1008, 1040, 1063, 1067, 1083, 1101, 1143, 1145, 1158, 1166, 1173, 1184, 1204, 1208, 1221, 1228, 1230, 1244, 1250, 1266, 1286, 1297, 1307, 1309, 1313, 1328, 1345, 1354, 1380, 1388, 1393, 1409, 1428, 1437, 1467, 1469, 1471, 1478, 1479, 1481, 1485, 1493, 1496, 1505, 1506, 1506, 1508, 1554, 1660, 1780, 1801, 3026, 3026, 3028, 3029, 3041, 3046, 3061, 3062, 3074, 3091, 3093, 3105, 3108, 3112, 3114, 3118, 3118, 3122, 3122, 3138, 3143, 3151, 3178, 3277, 3770
Zero-point energy: 252.2 kcal/mol
Entropy at 298.15 K (vibrations below 60 cm^-1 counted as 60): 745.2 J/(mol K)
Rotational constants (GHz): 0.255, 0.174, 0.162